Conformers (computed, isolated molecules, atoms numbered as in the SMILES, hydrogens last, from a machine-learned potential, ±0.4 kJ/mol)

CC(=O)NC/C=C/CC(F)(F)F:

conformer: shape | ΔE (kJ/mol)
1: C1-C2-N4-C5 -175°; C2-N4-C5-C6 86°; N4-C5-C6-C7 119°; C6-C7-C8-C9 119°; C7-C8-C9-F10 58° | 0.0
2: C1-C2-N4-C5 -176°; C2-N4-C5-C6 85°; N4-C5-C6-C7 121°; C6-C7-C8-C9 120°; C7-C8-C9-F10 -62° | 0.0
3: C1-C2-N4-C5 -176°; C2-N4-C5-C6 81°; N4-C5-C6-C7 120°; C6-C7-C8-C9 -120°; C7-C8-C9-F10 -59° | 1.6
4: C1-C2-N4-C5 -176°; C2-N4-C5-C6 85°; N4-C5-C6-C7 119°; C6-C7-C8-C9 -119°; C7-C8-C9-F10 -58° | 1.6
5: C1-C2-N4-C5 -177°; C2-N4-C5-C6 81°; N4-C5-C6-C7 -108°; C6-C7-C8-C9 119°; C7-C8-C9-F10 178° | 3.5

CC(=O)NC/C=C\CC(N)=O:

1: C1-C2-N4-C5 175°; C2-N4-C5-C6 -85°; N4-C5-C6-C7 111°; C6-C7-C8-C9 -127°; C7-C8-C9-N10 97°; hydrogen bond N10-H···O3 1.95 Å | 0.0
2: C1-C2-N4-C5 173°; C2-N4-C5-C6 -91°; N4-C5-C6-C7 -92°; C6-C7-C8-C9 88°; C7-C8-C9-N10 107°; hydrogen bond N4-H···O11 2.06 Å | 9.8
3: C1-C2-N4-C5 177°; C2-N4-C5-C6 152°; N4-C5-C6-C7 75°; C6-C7-C8-C9 -99°; C7-C8-C9-N10 -115°; hydrogen bond N4-H···O11 1.98 Å | 10.5

CC(=O)NC/C=C/CC1CC1:

1: C1-C2-N4-C5 179°; C2-N4-C5-C6 -125°; N4-C5-C6-C7 -118°; C6-C7-C8-C9 118°; C7-C8-C9-C10 154° | 0.0
2: C1-C2-N4-C5 -174°; C2-N4-C5-C6 93°; N4-C5-C6-C7 117°; C6-C7-C8-C9 121°; C7-C8-C9-C10 152° | 0.0
3: C1-C2-N4-C5 173°; C2-N4-C5-C6 -96°; N4-C5-C6-C7 -118°; C6-C7-C8-C9 122°; C7-C8-C9-C10 83° | 0.2
4: C1-C2-N4-C5 -177°; C2-N4-C5-C6 -139°; N4-C5-C6-C7 -119°; C6-C7-C8-C9 -123°; C7-C8-C9-C10 -82° | 0.3
5: C1-C2-N4-C5 -173°; C2-N4-C5-C6 98°; N4-C5-C6-C7 116°; C6-C7-C8-C9 114°; C7-C8-C9-C10 -82° | 1.0